Relaxed molecules, calculated positions (nm). Atoms in the order of the SMILES, hydrogens last

17
C5H8O3S
C -0.1346 -0.1603 0.2619
O -0.1577 -0.0727 0.1514
C -0.0462 -0.0352 0.0857
O 0.0642 -0.0733 0.1183
C -0.0813 0.0533 -0.0252
C 0.0068 0.1037 -0.1134
O -0.0394 0.1870 -0.2086
C 0.1551 0.0797 -0.1119
S 0.2276 0.0726 -0.2784
H -0.0837 -0.2505 0.2288
H -0.0739 -0.1111 0.3374
H -0.2329 -0.1839 0.3011
H -0.1854 0.0794 -0.0360
H 0.0300 0.1963 -0.2756
H 0.2043 0.1650 -0.0647
H 0.1793 -0.0086 -0.0544
H 0.1679 -0.0411 -0.3164

SMILES: COC(=O)/C=C(/O)CS


25
C10H8F3NO3
O 0.0452 0.0276 -0.3054
C 0.0064 -0.0485 -0.2223
O 0.0200 -0.1830 -0.2338
C -0.0339 -0.2494 -0.1189
C -0.0406 -0.1432 -0.0101
O 0.0880 -0.1291 0.0520
C 0.0999 -0.1875 0.1722
F 0.0177 -0.1342 0.2628
F 0.0715 -0.3186 0.1677
F 0.2238 -0.1728 0.2137
C -0.0668 -0.0174 -0.0921
C -0.0337 0.1133 -0.0267
C 0.0945 0.1671 -0.0294
C 0.1182 0.2862 0.0381
N 0.0250 0.3535 0.1061
C -0.0978 0.3013 0.1073
C -0.1317 0.1828 0.0431
H 0.0320 -0.3315 -0.0928
H -0.1334 -0.2871 -0.1426
H -0.1166 -0.1625 0.0651
H -0.1732 -0.0188 -0.1180
H 0.1744 0.1185 -0.0832
H 0.2173 0.3298 0.0375
H -0.1727 0.3569 0.1622
H -0.2334 0.1463 0.0477

SMILES: O=C1OC[C@@H](OC(F)(F)F)[C@H]1c1ccncc1